## Calculated enthalpies of isomers (gas phase, 298.15 K)

### C16H24N2O2 (±0.3 kcal/mol)

isomer: enthalpy above the lowest of these (kcal/mol)
- CC(C)(C(=O)Oc1ccccc1)[C@H]1CCCC[C@@H]1NN: 0.0
- CC(C)(C(=O)Oc1ccccc1)[C@H]1CCCC[C@H]1NN: 1.7

### C11H10FNO (±0.2 kcal/mol)

- C=C(/C=C/c1ccc(F)cc1)C(N)=O: 0.0
- C=C(/C=C\c1ccc(F)cc1)C(N)=O: 2.1

### C7H8O (±0.4 kcal/mol)

- C=C[C@H](C#CC)C=O: 0.0
- C#C[C@H]1CC[C@@H]1C=O: 5.2

### C13H24N4O3S (±0.3 kcal/mol)

- CC(=O)N[C@H]1CCC[C@H](S(N)(=O)=O)[C@@H](N[C@H]2C[C@@H]3C[C@@H]32)N1: 0.0
- CC(=O)N[C@H]1CCC[C@@H](S(N)(=O)=O)[C@H](N[C@H]2C[C@@H]3C[C@@H]32)N1: 3.0
- CC(=O)N[C@H]1CCC[C@H](S(N)(=O)=O)[C@H](N[C@@H]2C[C@H]3C[C@H]32)N1: 3.7

### C17H32OS (±0.3 kcal/mol)

- CCC[C@H](C)[C@H]1CS[C@@H](CC2(OCC)CCCC2)C1: 0.0
- CCC[C@H](C)[C@H]1CS[C@H](CC2(OCC)CCCC2)C1: 0.9
- CCC[C@H](C)[C@@H]1CS[C@H](CC2(OCC)CCCC2)C1: 1.2
- CCC[C@H](C)[C@@H]1CS[C@@H](CC2(OCC)CCCC2)C1: 1.9

### C9H15NO2 (±0.2 kcal/mol)

- CN(C)[C@H]1CCC(=O)[C@H](C=O)C1: 0.0
- CN(C)[C@H]1CCC(=O)[C@@H](C=O)C1: 0.9

### C6H9FO3 (±0.2 kcal/mol)

- CC(=O)OC/C(O)=C/CF: 0.0
- CC(=O)OC/C(O)=C\CF: 1.8

### C15H20N2O (±0.8 kcal/mol)

- O=C(Nc1ccccn1)[C@H]1CCCC[C@@H]2CC[C@@H]21: 0.0
- C=C[C@]1(C(C)=O)[C@H](N)Cc2ccccc2[C@H]1CN: 8.9
- Cc1cccc(C(=O)N[C@]2(CN)C[C@@H]3CC[C@@H]32)c1: 21.7